## Electron affinities of radicals, calculated (gas phase, 298.15 K, ±2 kJ/mol)

radical: anion | electron affinity (kJ/mol)
- O=C([CH]Cl)OC[N+](=O)[O-]: O=C([CH-]Cl)OC[N+](=O)[O-] | 250
- O=C([CH]F)OCC(F)(F)F: O=C([CH-]F)OCC(F)(F)F | 203
- O=C([CH]F)OCC1CC1: O=C([CH-]F)OCC1CC1 | 162